# Isomers of C10H9F3O2, calculated (isolated molecules, 298.15 K, ±0.2 kcal/mol)

{"isomer": "FC(F)(F)O[C@@H](c1ccccc1)[C@@H]1CO1", "enthalpy_above_the_lowest_of_these_kcal_per_mol": 0.1}
{"isomer": "FC(F)(F)O[C@@H](c1ccccc1)[C@H]1CO1", "enthalpy_above_the_lowest_of_these_kcal_per_mol": 0.0}